Calculated positions (Å) and forces (eV/Å, ±0.009), distorted molecules. Atoms in the order of the SMILES, hydrogens last

# FC(F)[C@@H]1[C@H]2C=CC=C[C@H]21

Energy above the relaxed shape: 1.552 eV

18
positions, forces
F 1.127 -0.844 2.934 0.830 0.782 -0.979
C 0.853 0.347 2.263 -3.728 -1.860 2.309
F -0.346 0.702 2.945 0.838 0.528 -0.660
C 0.483 0.080 0.832 6.601 -0.381 3.954
C -0.397 0.923 0.187 -1.381 3.691 -4.890
C -0.101 1.300 -1.273 -0.054 -1.612 0.175
C 0.033 0.251 -2.220 0.229 5.473 -0.229
C -0.265 -1.078 -2.008 -0.212 -1.116 4.695
C -0.570 -1.479 -0.696 -0.600 -0.276 -3.779
C -0.689 -0.544 0.376 -4.293 -2.002 2.627
H 1.563 1.100 2.569 0.475 0.028 -0.561
H 1.439 -0.202 0.408 -0.164 -0.060 -0.858
H -0.886 1.724 0.719 -0.321 -0.414 0.376
H -0.022 2.406 -1.477 -0.055 -1.579 -0.219
H 0.247 0.619 -3.235 -0.037 -0.431 0.394
H -0.197 -1.789 -2.753 0.023 -1.210 -1.471
H -0.966 -2.477 -0.580 0.110 -0.062 0.293
H -1.523 -0.803 1.143 1.742 0.503 -1.179

# C=CC[C@@H]1C=C[C@H](CC(=O)O)C=C1

Energy above the relaxed shape: 4.837 eV

27
positions, forces
C 2.998 0.155 0.110 -0.618 -2.710 3.146
C 1.966 1.025 0.374 3.110 -0.748 -1.199
C 1.695 1.889 -0.815 -6.025 2.862 4.500
C 0.142 1.781 -1.204 -1.074 -1.909 -0.759
C -0.812 2.018 -0.035 5.480 2.792 -5.198
C -1.536 1.180 0.500 -5.191 -7.548 2.840
C -1.773 -0.369 0.097 6.237 3.333 -2.473
C -1.067 -1.312 1.071 -3.363 8.426 3.044
C -1.437 -2.533 0.807 4.562 -9.202 4.849
O -2.111 -3.046 0.076 -5.685 -2.168 -5.906
O -0.706 -3.555 1.705 0.089 2.175 0.082
C -0.985 -0.548 -1.333 -0.824 1.907 3.399
C -0.167 0.370 -1.803 1.611 1.556 0.553
H 3.478 -0.208 -0.863 -1.014 1.239 1.362
H 3.230 -0.564 1.037 -0.030 1.507 -2.170
H 1.590 1.206 1.447 0.468 -0.255 -2.178
H 2.161 1.852 -1.676 3.104 -1.495 -3.866
H 1.833 2.961 -0.548 -0.158 -0.400 0.208
H -0.117 2.389 -2.093 0.398 0.552 0.746
H -0.736 2.957 0.351 0.075 2.538 1.225
H -2.033 1.470 1.392 -0.743 0.131 0.728
H -2.687 -0.702 -0.152 -3.640 -0.508 -0.012
H -0.119 -1.051 1.264 3.673 0.259 0.089
H -1.539 -1.062 2.098 0.472 -0.551 -1.093
H -0.990 -4.464 1.543 -0.357 0.609 -0.485
H -0.990 -1.485 -1.745 -0.358 -2.171 -1.061
H 0.499 0.146 -2.625 -0.201 -0.218 -0.371

# C=CC/C(=C\c1ccc(OC)cc1)C1CC1

Energy above the relaxed shape: 0.596 eV

34
positions, forces
C -1.203 0.192 3.039 0.629 -2.189 1.332
C -0.181 -0.679 2.839 -1.379 0.354 1.032
C 0.911 -0.503 1.857 -0.164 1.075 -1.384
C 1.009 0.900 1.217 -0.594 -0.779 0.305
C 0.525 1.231 0.012 -0.783 -4.578 0.558
C -0.126 0.293 -0.964 -0.033 0.665 0.456
C -1.034 -0.683 -0.607 -1.100 -1.116 0.473
C -1.673 -1.525 -1.570 0.633 0.742 1.354
C -1.378 -1.354 -2.889 0.614 0.149 -2.721
O -1.911 -2.089 -3.950 0.162 0.179 1.352
C -2.804 -3.137 -3.545 1.775 1.090 0.994
C -0.453 -0.358 -3.321 -0.715 -0.001 2.203
C 0.097 0.466 -2.335 0.123 -0.485 -1.134
C 1.656 1.925 2.061 -0.054 -1.054 0.351
C 3.174 1.954 2.091 -0.491 0.402 0.349
C 2.366 3.062 1.496 0.248 1.924 -0.233
H -1.268 1.092 2.509 -0.161 1.139 -0.715
H -1.945 -0.024 3.831 0.458 0.215 -0.708
H -0.155 -1.599 3.455 0.024 0.591 -0.451
H 1.853 -0.680 2.322 0.810 -0.276 0.520
H 0.797 -1.255 1.073 0.079 -0.012 -0.053
H 0.662 2.158 -0.320 0.532 3.695 -1.301
H -1.349 -0.830 0.447 0.403 0.227 -0.809
H -2.357 -2.275 -1.219 -0.162 -0.087 0.010
H -2.280 -3.840 -2.895 -0.100 -0.071 -0.076
H -3.073 -3.577 -4.441 -0.793 -1.050 -1.557
H -3.625 -2.706 -3.024 -0.879 0.143 0.347
H -0.242 -0.195 -4.353 0.012 -0.088 -0.474
H 0.756 1.239 -2.682 0.276 0.317 0.085
H 1.177 2.058 3.018 -0.005 0.116 0.180
H 3.657 1.346 1.365 0.430 -0.516 -0.150
H 3.651 2.124 3.044 0.147 -0.089 -0.111
H 2.307 4.012 2.033 0.071 -0.382 -0.091
H 2.405 3.219 0.425 -0.013 -0.252 0.070

# CO[C@H](Cl)CC1CC1

Energy above the relaxed shape: 0.965 eV

19
positions, forces
C -0.711 -2.721 -0.988 -2.700 0.920 1.730
O 0.200 -1.658 -0.763 -0.540 -0.397 0.038
C -0.285 -0.428 -1.132 0.020 0.197 -0.089
Cl -0.408 -0.289 -2.949 0.003 -0.023 0.036
C 0.641 0.648 -0.617 0.022 -0.010 -0.017
C 0.645 0.690 0.887 0.001 -0.019 0.012
C -0.457 1.430 1.591 -0.028 0.015 -0.001
C 0.941 1.987 1.579 -0.008 0.013 -0.009
H -0.894 -2.851 -2.054 -0.302 0.126 0.119
H -1.942 -2.468 -0.326 3.710 -0.801 -2.044
H -0.254 -3.616 -0.579 -0.214 0.058 0.194
H -1.312 -0.285 -0.789 -0.001 -0.059 0.023
H 0.306 1.608 -1.013 0.002 -0.009 -0.001
H 1.639 0.455 -1.013 0.002 0.007 0.005
H 1.005 -0.207 1.371 0.001 -0.002 -0.002
H -1.194 1.926 0.975 0.014 -0.011 0.014
H -0.836 1.031 2.519 0.006 -0.006 -0.008
H 1.129 2.850 0.957 0.006 0.002 0.000
H 1.505 1.957 2.498 0.006 -0.002 0.002

# CC(=O)Nc1cccc(/C=C\c2ccccc2)c1

Energy above the relaxed shape: 9.608 eV

33
positions, forces
C -1.978 2.500 -3.285 -0.115 -3.524 1.840
C -1.550 0.991 -3.151 -1.435 3.177 -5.665
O -1.477 0.345 -4.179 0.047 -0.771 -0.835
N -1.241 0.547 -2.016 2.347 -2.751 9.678
C -0.678 -0.795 -1.530 -1.789 1.715 -0.655
C -0.433 -1.779 -2.467 -0.669 2.979 -1.992
C 0.006 -2.961 -2.078 0.939 -1.240 9.124
C 0.180 -3.195 -0.556 -0.488 3.062 -3.180
C -0.113 -2.017 0.341 5.833 -16.972 4.796
C 0.027 -2.314 1.800 -1.377 -7.673 -5.216
C 0.404 -1.481 2.619 3.123 6.000 10.040
C 0.852 -0.015 2.598 4.936 -10.670 -12.398
C 1.705 0.385 1.521 2.670 -5.123 -0.813
C 2.275 1.636 1.405 -2.010 -0.827 -0.149
C 1.708 2.613 2.125 -5.060 -7.087 5.034
C 0.717 2.164 3.300 4.934 7.618 -4.679
C 0.551 0.895 3.308 -9.445 4.225 13.285
C -0.588 -1.021 -0.065 -4.596 10.363 -11.907
H -1.216 3.056 -3.657 2.120 1.479 -1.273
H -2.243 2.829 -2.347 -0.139 1.128 2.452
H -2.874 2.612 -3.782 -1.563 -0.189 -1.856
H -1.321 1.146 -1.137 -0.038 -0.705 -2.240
H -0.499 -1.612 -3.554 -0.259 0.431 0.851
H 0.355 -3.662 -2.684 1.048 -2.998 -2.614
H 0.657 -4.079 -0.154 -0.215 0.005 -0.091
H 0.009 -3.506 2.128 -0.349 3.334 -0.926
H 0.520 -1.800 3.766 -0.353 0.311 -2.444
H 2.280 -0.558 0.917 -1.949 2.777 1.295
H 2.822 1.835 0.565 1.925 0.472 -1.678
H 1.892 3.516 2.236 2.153 8.239 -0.091
H 0.365 3.021 3.911 -0.011 -1.373 -0.206
H -0.235 0.591 4.136 1.346 0.323 -0.957
H -0.875 -0.224 0.402 -1.561 4.262 3.469

# O=[N+]([O-])c1ccc(C[C@H](CO)CF)cc1

Energy above the relaxed shape: 1.138 eV

27
positions, forces
O 1.987 1.906 -4.331 0.051 0.172 -0.394
N 0.992 1.206 -4.219 1.089 0.339 1.148
O 0.187 0.991 -5.115 0.133 -0.208 0.817
C 0.849 0.608 -2.791 -10.108 -3.349 -10.682
C -0.362 -0.244 -2.771 1.987 0.750 1.843
C -0.590 -0.827 -1.532 -0.415 0.071 -1.029
C 0.268 -0.592 -0.455 0.852 0.451 0.371
C -0.025 -1.196 0.890 0.021 0.007 0.002
C -0.991 -0.337 1.717 -0.016 -0.019 -0.020
C -0.436 1.061 1.993 -0.027 -0.010 -0.011
O 0.880 1.050 2.514 0.018 0.027 -0.017
C -1.390 -1.038 2.997 0.014 0.002 -0.005
F -0.287 -1.154 3.852 0.003 -0.004 -0.002
C 1.371 0.241 -0.640 -0.479 -0.757 1.217
C 1.619 0.832 -1.872 6.506 2.277 6.617
H -1.013 -0.419 -3.612 0.300 0.244 -0.105
H -1.443 -1.480 -1.402 -0.039 -0.038 0.046
H -0.465 -2.187 0.756 0.005 0.017 -0.001
H 0.903 -1.322 1.447 -0.009 -0.001 0.003
H -1.919 -0.207 1.148 0.000 0.009 0.010
H -0.382 1.624 1.063 0.001 -0.004 0.007
H -1.119 1.594 2.663 0.003 0.001 0.005
H 0.873 0.516 3.310 -0.001 -0.020 0.025
H -1.752 -2.048 2.810 -0.003 0.001 0.000
H -2.147 -0.471 3.539 -0.010 0.005 0.005
H 2.029 0.441 0.195 -0.017 -0.019 0.023
H 2.466 1.480 -2.031 0.141 0.053 0.126